Conformers, calculated (isolated molecules, atoms numbered as in the SMILES, hydrogens last, ±0.4 kJ/mol)

CC[C@@H](C)Br:

conformer,shape,energy above the lowest (kJ/mol)
1,C1-C2-C3-C4 174°,0.00
2,C1-C2-C3-C4 64°,2.46
3,C1-C2-C3-C4 -55°,2.82

CC[C@@H](C)C(=O)O:

conformer,shape,energy above the lowest (kJ/mol)
1,C1-C2-C3-C4 175°; C2-C3-C5-O6 -34°; C3-C5-O7-H17 177°,0.00
2,C1-C2-C3-C4 178°; C2-C3-C5-O6 121°; C3-C5-O7-H17 -180°,1.96
3,C1-C2-C3-C4 -64°; C2-C3-C5-O6 -115°; C3-C5-O7-H17 -179°,2.10
4,C1-C2-C3-C4 65°; C2-C3-C5-O6 -22°; C3-C5-O7-H17 178°,3.51
5,C1-C2-C3-C4 65°; C2-C3-C5-O6 110°; C3-C5-O7-H17 179°,5.35

CC[C@@H](C)C(C)=O:

conformer,shape,energy above the lowest (kJ/mol)
1,C1-C2-C3-C4 175°; C2-C3-C5-C6 148°,0.00
2,C1-C2-C3-C4 -66°; C2-C3-C5-C6 58°,2.50
3,C1-C2-C3-C4 65°; C2-C3-C5-C6 84°,2.76
4,C1-C2-C3-C4 66°; C2-C3-C5-C6 152°,3.78
5,C1-C2-C3-C4 67°; C2-C3-C5-C6 -59°,6.64

CC[C@@H](C)C1CCC1:

conformer,shape,energy above the lowest (kJ/mol)
1,C1-C2-C3-C4 63°; C2-C3-C5-C6 171°,0.00
2,C1-C2-C3-C4 -62°; C2-C3-C5-C6 62°,2.62
3,C1-C2-C3-C4 64°; C2-C3-C5-C6 69°,6.16
4,C1-C2-C3-C4 174°; C2-C3-C5-C6 -62°,6.70
5,C1-C2-C3-C4 62°; C2-C3-C5-C6 -71°,7.14

CC[C@@H](C)[C@@H]1CO1:

conformer,shape,energy above the lowest (kJ/mol)
1,C1-C2-C3-C4 177°; C2-C3-C5-C6 153°,0.00
2,C1-C2-C3-C4 65°; C2-C3-C5-C6 142°,0.15
3,C1-C2-C3-C4 63°; C2-C3-C5-C6 -100°,2.97
4,C1-C2-C3-C4 56°; C2-C3-C5-C6 16°,5.25
5,C1-C2-C3-C4 -63°; C2-C3-C5-C6 -104°,5.27

CC[C@@H](C)[C@H]1CO1:

conformer,shape,energy above the lowest (kJ/mol)
1,C1-C2-C3-C4 175°; C2-C3-C5-C6 97°,0.00
2,C1-C2-C3-C4 62°; C2-C3-C5-C6 93°,1.18
3,C1-C2-C3-C4 175°; C2-C3-C5-C6 -137°,4.38
4,C1-C2-C3-C4 64°; C2-C3-C5-C6 -144°,4.74
5,C1-C2-C3-C4 -61°; C2-C3-C5-C6 89°,4.88